Computed geometry of CS(=O)(=O)[C@H]1C[C@H]2CC[C@H]21, C7H12O2S (gas phase, Å, at the energy minimum)

Rotational constants (GHz): 2.368, 0.876, 0.807

22
CS(=O)(=O)[C@H]1C[C@H]2CC[C@H]21
C 0.3484 0.4347 0.8418
H -1.6802 -0.1913 -1.9697
C 0.6557 1.4706 -1.0469
S 0.2967 -1.1830 1.5677
H -1.9914 -1.3786 1.0314
H -0.3838 -1.1827 -1.2847
C -0.6911 -0.1676 -1.5192
C 0.3582 0.6554 -2.3129
H 0.2465 1.1314 1.6730
H 0.7884 2.5457 -1.1252
C -1.4150 -1.3944 1.9528
H 2.3427 1.3591 0.4558
H 2.0456 -0.1423 -0.4433
H -0.1019 1.2601 -3.0922
O 1.0350 -1.1414 2.7978
H -1.4940 -2.3661 2.4349
H -1.7284 -0.6082 2.6347
C -0.5767 0.8236 -0.3263
H 1.1968 0.1066 -2.7387
O 0.6433 -2.1576 0.5703
H -1.4793 1.3725 -0.0708
C 1.5843 0.7536 -0.0306